# Proton affinities of CC1CC(C(C)C)CO1, computed (isolated molecules, 298.15 K, from a machine-learned potential, ±0.5 kcal/mol)

ion formed	atom	proton affinity (kcal/mol)
CC1CC(C(C)C)C[OH+]1	O	203.4